Acidities, calculated (isolated molecules, 298.15 K, machine-learned potential, ±0.02 eV)

COC(CC(C)=O)OC:

ion formed: atom; deprotonation enthalpy (eV)
COC([CH-]C(C)=O)OC: C; 15.577
[CH2-]C(=O)CC(OC)OC: C; 15.746

COC(CC=O)OC:

COC([CH-]C=O)OC: C; 15.457

COC(CCO)OC:

COC(CC[O-])OC: O; 16.197